**Calculated vibrations (gas phase, harmonic)**

Nc1ccc([C@H]2CC[C@@H]([N+](=O)[O-])C2=O)cc1, C11H12N2O3:

Vibrational wavenumbers, cm⁻¹: 25, 34, 42, 70, 115, 161, 176, 220, 271, 278, 280, 356, 378, 392, 416, 445, 516, 534, 571, 601, 631, 645, 652, 689, 741, 754, 816, 829, 838, 846, 857, 905, 921, 949, 963, 978, 989, 1034, 1058, 1083, 1094, 1130, 1146, 1179, 1201, 1204, 1215, 1270, 1291, 1301, 1308, 1325, 1341, 1349, 1359, 1374, 1402, 1474, 1488, 1503, 1562, 1608, 1634, 1658, 1677, 1814, 3004, 3062, 3082, 3122, 3136, 3157, 3166, 3169, 3182, 3185, 3568, 3671
Zero-point energy: 139.3 kcal/mol
Entropy at 298.15 K (vibrations below 60 cm^-1 counted as 60): 494.9 J/(mol K)
Rotational constants (GHz): 1.289, 0.286, 0.268

CC[C@H](O)C(C)(C)C, C7H16O:

Vibrational wavenumbers, cm⁻¹: 60, 93, 195, 217, 230, 240, 261, 267, 300, 317, 347, 361, 384, 466, 491, 556, 754, 795, 880, 948, 955, 960, 965, 997, 1034, 1043, 1083, 1137, 1148, 1203, 1253, 1280, 1305, 1318, 1342, 1392, 1400, 1402, 1414, 1421, 1439, 1486, 1486, 1494, 1498, 1506, 1511, 1515, 1522, 1531, 2960, 3026, 3029, 3030, 3036, 3052, 3088, 3096, 3101, 3103, 3110, 3115, 3116, 3127, 3136, 3858
Zero-point energy: 138.9 kcal/mol
Entropy at 298.15 K (vibrations below 60 cm^-1 counted as 60): 409.2 J/(mol K)
Rotational constants (GHz): 2.933, 1.383, 1.220

O/N=C(/CCl)Cc1ccc(F)cc1, C9H9ClFNO:

Vibrational wavenumbers, cm⁻¹: 16, 23, 64, 74, 158, 175, 226, 327, 343, 364, 395, 420, 422, 429, 460, 518, 595, 637, 645, 717, 746, 788, 827, 834, 861, 864, 923, 954, 965, 982, 1003, 1036, 1110, 1171, 1178, 1190, 1227, 1266, 1281, 1310, 1318, 1328, 1350, 1412, 1451, 1480, 1489, 1552, 1644, 1659, 1707, 3076, 3093, 3143, 3175, 3181, 3184, 3216, 3218, 3842
Zero-point energy: 104.4 kcal/mol
Entropy at 298.15 K (vibrations below 60 cm^-1 counted as 60): 462.3 J/(mol K)
Rotational constants (GHz): 1.094, 0.385, 0.308

C#C[C@](CC#N)(c1cnno1)S(C)(=O)=O, C8H7N3O3S:

Vibrational wavenumbers, cm⁻¹: 36, 56, 68, 88, 94, 116, 144, 187, 207, 220, 256, 265, 303, 345, 363, 378, 414, 447, 455, 499, 541, 607, 667, 679, 680, 683, 703, 761, 822, 856, 898, 958, 976, 982, 991, 1005, 1090, 1114, 1140, 1188, 1240, 1305, 1346, 1355, 1366, 1388, 1445, 1454, 1463, 1481, 1613, 2184, 2304, 3069, 3072, 3131, 3173, 3197, 3300, 3456
Zero-point energy: 92.4 kcal/mol
Entropy at 298.15 K (vibrations below 60 cm^-1 counted as 60): 511.4 J/(mol K)
Rotational constants (GHz): 0.683, 0.567, 0.437